Computed reaction energies (isolated molecules, 298.15 K, machine-learned potential, ±0.04 eV)

reaction	type	heat of reaction (eV)	ΔG (eV)	log10 K
CN(C)c1ccc(-c2ccccc2)[nH]1 + O[N+](=O)[O-] -> CN(C)c1ccc(-c2ccc([N+](=O)[O-])cc2)[nH]1 + O	nitration of the aromatic ring with nitric acid	-1.378	-1.315	22.2
CN(C)c1ccc(-c2ccccc2)[nH]1 + ClCl -> CN(C)c1ccc(-c2cccc(Cl)c2)[nH]1 + Cl	chlorination of the aromatic ring	-1.293	-1.267	21.4